Calculated vibrations (gas phase, harmonic)

C1CC[C@@]23CC[C@@H]2N[C@H]3C1, C9H15N

Frequencies (harmonic, cm-1): 121, 140, 203, 305, 325, 348, 401, 426, 455, 525, 619, 691, 724, 778, 789, 840, 860, 890, 905, 919, 953, 964, 975, 1009, 1030, 1038, 1064, 1099, 1105, 1125, 1150, 1167, 1183, 1206, 1228, 1248, 1258, 1278, 1294, 1306, 1320, 1326, 1352, 1372, 1378, 1383, 1392, 1404, 1468, 1481, 1488, 1490, 1496, 1505, 3002, 3012, 3018, 3022, 3024, 3053, 3055, 3062, 3073, 3073, 3079, 3081, 3115, 3130, 3528
Zero-point energy: 598.9 kJ/mol
Entropy at 298.15 K (vibrations below 60 cm^-1 counted as 60): 370.1 J/(mol K)
Rotational constants (GHz): 2.458, 1.238, 0.984

CN(F)C(=O)O, C2H4FNO2

Frequencies (harmonic, cm-1): 107, 182, 279, 301, 394, 557, 562, 576, 784, 789, 985, 1142, 1153, 1204, 1274, 1436, 1470, 1490, 1525, 1809, 3053, 3150, 3187, 3798
Zero-point energy: 186.7 kJ/mol
Entropy at 298.15 K (vibrations below 60 cm^-1 counted as 60): 325.4 J/(mol K)
Rotational constants (GHz): 5.435, 3.690, 2.275